Calculated bond lengths and angles (gas phase, atoms numbered as in the SMILES, hydrogens last):

**O=C(Cc1ccncc1)[C@H]1C[C@@H](OC(F)(F)F)[C@H]2CNC[C@H]21**

| bond | length (Å) |
| --- | --- |
| O1=C2 | 1.210 |
| C2-C3 | 1.522 |
| C3-C4 | 1.507 |
| C4:C5 | 1.393 |
| C5:C6 | 1.388 |
| C6:N7 | 1.337 |
| N7:C8 | 1.334 |
| C8:C9 | 1.391 |
| C2-C10 | 1.511 |
| C10-C11 | 1.521 |
| C11-C12 | 1.516 |
| C12-O13 | 1.442 |
| O13-C14 | 1.335 |
| C14-F15 | 1.321 |
| C14-F16 | 1.342 |
| C14-F17 | 1.339 |
| C12-C18 | 1.535 |
| C18-C19 | 1.532 |
| C19-N20 | 1.461 |
| N20-C21 | 1.458 |
| C21-C22 | 1.536 |
| C9:C4 | 1.390 |
| C22-C10 | 1.551 |
| C22-C18 | 1.557 |

| angle | value (degrees) |
| --- | --- |
| O1-C2-C3 | 121.1 |
| O1-C2-C10 | 122.6 |
| C3-C2-C10 | 116.3 |
| C2-C3-C4 | 109.6 |
| C3-C4-C5 | 120.6 |
| C3-C4-C9 | 121.9 |
| C5-C4-C9 | 117.5 |
| C4-C5-C6 | 119.0 |
| C5-C6-N7 | 123.9 |
| C6-N7-C8 | 116.7 |
| N7-C8-C9 | 123.8 |
| C8-C9-C4 | 119.2 |
| C2-C10-C11 | 114.4 |
| C2-C10-C22 | 113.2 |

**O=C(Cc1ccncc1/N=N/c1ncno1)c1nnc[nH]1**

| bond | length (Å) |
| --- | --- |
| O1=C2 | 1.213 |
| C2-C3 | 1.516 |
| C3-C4 | 1.503 |
| C4:C5 | 1.388 |
| C5:C6 | 1.389 |
| C6:N7 | 1.339 |
| N7:C8 | 1.329 |
| C8:C9 | 1.398 |
| C9-N10 | 1.408 |
| N10=N11 | 1.256 |
| N11-C12 | 1.400 |
| C12:N13 | 1.296 |
| N13:C14 | 1.370 |
| C14:N15 | 1.304 |
| N15:O16 | 1.397 |
| C2-C17 | 1.470 |
| C17:N18 | 1.312 |
| N18:N19 | 1.373 |
| N19:C20 | 1.313 |
| C20:N21 | 1.352 |
| C9:C4 | 1.398 |
| O16:C12 | 1.337 |
| N21:C17 | 1.356 |

| angle | value (degrees) |
| --- | --- |
| O1-C2-C3 | 123.1 |
| O1-C2-C17 | 120.2 |
| C3-C2-C17 | 116.7 |
| C2-C3-C4 | 112.7 |
| C3-C4-C5 | 122.2 |
| C3-C4-C9 | 121.2 |
| C5-C4-C9 | 116.5 |
| C4-C5-C6 | 119.4 |
| C5-C6-N7 | 124.1 |
| C6-N7-C8 | 116.9 |
| N7-C8-C9 | 123.0 |
| C8-C9-N10 | 124.1 |
| C8-C9-C4 | 120.1 |
| N10-C9-C4 | 115.8 |

**O=C(Cc1ccncn1)[C@]12CCCC[C@@H]1CC2**

| bond | length (Å) |
| --- | --- |
| O1=C2 | 1.212 |
| C2-C3 | 1.532 |
| C3-C4 | 1.504 |
| C4:C5 | 1.393 |
| C5:C6 | 1.383 |
| C6:N7 | 1.337 |
| N7:C8 | 1.330 |
| C8:N9 | 1.335 |
| C2-C10 | 1.516 |
| C10-C11 | 1.520 |
| C11-C12 | 1.541 |
| C12-C13 | 1.540 |
| C13-C14 | 1.541 |
| C14-C15 | 1.511 |
| C15-C16 | 1.543 |
| C16-C17 | 1.558 |
| N9:C4 | 1.336 |
| C15-C10 | 1.531 |
| C17-C10 | 1.565 |

| angle | value (degrees) |
| --- | --- |
| O1-C2-C3 | 119.2 |
| O1-C2-C10 | 125.2 |
| C3-C2-C10 | 115.6 |
| C2-C3-C4 | 110.4 |
| C3-C4-C5 | 121.3 |
| C3-C4-N9 | 117.4 |
| C5-C4-N9 | 121.3 |
| C4-C5-C6 | 117.0 |
| C5-C6-N7 | 122.6 |
| C6-N7-C8 | 115.4 |
| N7-C8-N9 | 127.4 |
| C8-N9-C4 | 116.4 |
| C2-C10-C11 | 110.4 |
| C2-C10-C15 | 115.1 |

**O=C(Cc1ccncn1)[C@H]1CCCCOC1**

| bond | length (Å) |
| --- | --- |
| O1=C2 | 1.209 |
| C2-C3 | 1.524 |
| C3-C4 | 1.495 |
| C4:C5 | 1.391 |
| C5:C6 | 1.383 |
| C6:N7 | 1.337 |
| N7:C8 | 1.330 |
| C8:N9 | 1.334 |
| C2-C10 | 1.524 |
| C10-C11 | 1.525 |
| C11-C12 | 1.529 |
| C12-C13 | 1.528 |
| C13-C14 | 1.524 |
| C14-O15 | 1.421 |
| O15-C16 | 1.415 |
| N9:C4 | 1.336 |
| C16-C10 | 1.528 |

| angle | value (degrees) |
| --- | --- |
| O1-C2-C3 | 121.6 |
| O1-C2-C10 | 122.0 |
| C3-C2-C10 | 116.4 |
| C2-C3-C4 | 112.9 |
| C3-C4-C5 | 122.0 |
| C3-C4-N9 | 116.7 |
| C5-C4-N9 | 121.2 |
| C4-C5-C6 | 117.1 |
| C5-C6-N7 | 122.5 |
| C6-N7-C8 | 115.4 |
| N7-C8-N9 | 127.4 |
| C8-N9-C4 | 116.4 |
| C2-C10-C11 | 111.6 |
| C2-C10-C16 | 109.7 |

**O=C(Cc1ccncn1)[C@H]1COCSC1**

| bond | length (Å) |
| --- | --- |
| O1=C2 | 1.211 |
| C2-C3 | 1.527 |
| C3-C4 | 1.503 |
| C4:C5 | 1.391 |
| C5:C6 | 1.384 |
| C6:N7 | 1.337 |
| N7:C8 | 1.330 |
| C8:N9 | 1.335 |
| C2-C10 | 1.511 |
| C10-C11 | 1.523 |
| C11-O12 | 1.417 |
| O12-C13 | 1.400 |
| C13-S14 | 1.810 |
| S14-C15 | 1.805 |
| N9:C4 | 1.336 |
| C15-C10 | 1.534 |

| angle | value (degrees) |
| --- | --- |
| O1-C2-C3 | 120.4 |
| O1-C2-C10 | 122.6 |
| C3-C2-C10 | 117.0 |
| C2-C3-C4 | 110.5 |
| C3-C4-C5 | 121.7 |
| C3-C4-N9 | 116.9 |
| C5-C4-N9 | 121.4 |
| C4-C5-C6 | 117.0 |
| C5-C6-N7 | 122.6 |
| C6-N7-C8 | 115.4 |
| N7-C8-N9 | 127.3 |
| C8-N9-C4 | 116.4 |
| C2-C10-C11 | 111.0 |
| C2-C10-C15 | 109.1 |

**O=C(Cc1ccnnc1)[C@]12CCC[C@H]1OCC2**

| bond | length (Å) |
| --- | --- |
| O1=C2 | 1.212 |
| C2-C3 | 1.527 |
| C3-C4 | 1.506 |
| C4:C5 | 1.381 |
| C5:C6 | 1.392 |
| C6:N7 | 1.331 |
| N7:N8 | 1.332 |
| N8:C9 | 1.329 |
| C2-C10 | 1.515 |
| C10-C11 | 1.544 |
| C11-C12 | 1.529 |
| C12-C13 | 1.527 |
| C13-C14 | 1.522 |
| C14-O15 | 1.418 |
| O15-C16 | 1.422 |
| C16-C17 | 1.517 |
| C9:C4 | 1.397 |
| C14-C10 | 1.572 |
| C17-C10 | 1.532 |

| angle | value (degrees) |
| --- | --- |
| O1-C2-C3 | 119.2 |
| O1-C2-C10 | 123.2 |
| C3-C2-C10 | 117.7 |
| C2-C3-C4 | 111.2 |
| C3-C4-C5 | 123.3 |
| C3-C4-C9 | 121.0 |
| C5-C4-C9 | 115.8 |
| C4-C5-C6 | 117.2 |
| C5-C6-N7 | 124.2 |
| C6-N7-N8 | 118.8 |
| N7-N8-C9 | 119.4 |
| N8-C9-C4 | 124.6 |
| C2-C10-C11 | 112.4 |
| C2-C10-C14 | 110.7 |